**Reaction energies, calculated (gas phase, 298.15 K, ±0.03 eV)**

| reaction | reaction enthalpy (eV) | Gibbs energy of reaction (eV) | log10 K |
| --- | --- | --- | --- |
| C=C(c1ccccc1C)C(F)(F)F + hydrogen chloride, Cl → Cc1ccccc1C(CCl)C(F)(F)F | -0.606 | -0.124 | 2.1 |
| C=C(c1ccccc1C)C(F)(F)F + hydrogen bromide, Br → Cc1ccccc1C(C)(Br)C(F)(F)F | -0.403 | 0.130 | -2.2 |
| C=C(c1ccccc1C)C(F)(F)F + methane, C → C=Cc1ccccc1C + CC(F)(F)F | -0.079 | -0.147 | 2.5 |
| C=C(c1ccccc1C)C(F)(F)F + water, O → Cc1ccccc1C(CO)C(F)(F)F | -0.418 | 0.087 | -1.5 |
| C=C(c1ccccc1C)C(F)(F)F + hydrogen, [H][H] → Cc1ccccc1C(C)C(F)(F)F | -1.378 | -0.983 | 16.6 |
| C=C(c1ccccc1C)C(F)(F)F + chlorine, ClCl → C=C(c1cccc(Cl)c1C)C(F)(F)F + hydrogen chloride, Cl | -1.269 | -1.234 | 20.9 |
| C=C(c1ccccc1C)C(F)(F)F + methane, C → C=CC(F)(F)F + Cc1ccccc1C | 0.167 | 0.075 | -1.3 |
| C=C(c1ccccc1C)C(F)(F)F + chlorine, ClCl → C=C(c1ccc(Cl)cc1C)C(F)(F)F + hydrogen chloride, Cl | -1.275 | -1.253 | 21.2 |
| CC(C)COC(=O)C(O)C(=O)O → CC(C)COC(=O)C(=O)C(=O)O + hydrogen, [H][H] | 1.243 | 0.836 | -14.1 |
| CC(C)COC(=O)C(O)C(=O)O + chlorine, ClCl → CC(C)C(Cl)OC(=O)C(O)C(=O)O + hydrogen chloride, Cl | -1.221 | -1.209 | 20.4 |
| CC(C)COC(=O)C(O)C(=O)O + methylamine, CN → CNC(=O)C(O)C(=O)OCC(C)C + water, O | -0.455 | -0.423 | 7.1 |
| CC(C)COC(=O)C(O)C(=O)O → CC(C)COC(=O)CO + carbon dioxide, O=C=O | -0.343 | -0.849 | 14.4 |
| CC(C)COC(=O)C(O)C(=O)O + chlorine, ClCl → CC(CCl)COC(=O)C(O)C(=O)O + hydrogen chloride, Cl | -1.224 | -1.185 | 20.0 |
| CC(C)COC(=O)C(O)C(=O)O + water, O → CC(C)CO + O=C(O)C(O)C(=O)O | 0.171 | 0.119 | -2.0 |
| CC(C)COC(=O)C(O)C(=O)O + methane, C → CC(C)COC=O + lactic acid, CC(O)C(=O)O | 0.233 | 0.098 | -1.7 |
| CC(C)COC(=O)C(O)C(=O)O + methane, C → acetic acid, CC(=O)O + CC(C)COC(=O)CO | 0.051 | -0.108 | 1.8 |
| COc1ccc(C(=O)C=CC(O)P(C)C)cc1 + nitric acid, O[N+](=O)[O-] → COc1ccc(C(=O)C=CC(O)P(C)C)cc1[N+](=O)[O-] + water, O | -1.014 | -0.997 | 16.8 |
| COc1ccc(C(=O)C=CC(O)P(C)C)cc1 + hydrogen, [H][H] → COc1ccc(C(=O)CCC(O)P(C)C)cc1 | -1.239 | -0.862 | 14.6 |
| COc1ccc(C(=O)C=CC(O)P(C)C)cc1 + water, O → COc1ccc(C(=O)CC(O)C(O)P(C)C)cc1 | -0.548 | -0.060 | 1.0 |
| COc1ccc(C(=O)C=CC(O)P(C)C)cc1 + chlorine, ClCl → COc1ccc(C(=O)C=CC(O)P(C)C)cc1Cl + hydrogen chloride, Cl | -1.152 | -1.164 | 19.7 |
| COc1ccc(C(=O)C=CC(O)P(C)C)cc1 + hydroxylamine, NO → COc1ccc(C(C=CC(O)P(C)C)=NO)cc1 + water, O | -0.358 | -0.331 | 5.6 |
| COc1ccc(C(=O)C=CC(O)P(C)C)cc1 + chlorine, ClCl → CP(C)C(O)C=CC(=O)c1ccc(OCCl)cc1 + hydrogen chloride, Cl | -1.261 | -1.269 | 21.5 |
| COc1ccc(C(=O)C=CC(O)P(C)C)cc1 + hydrogen chloride, Cl → COc1ccc(C(=O)C(Cl)CC(O)P(C)C)cc1 | -0.476 | -0.037 | 0.6 |
| COc1ccc(C(=O)C=CC(O)P(C)C)cc1 + chlorine, ClCl → COc1ccc(C(=O)C=CC(O)P(C)CCl)cc1 + hydrogen chloride, Cl | -1.151 | -1.145 | 19.4 |